Calculated reaction enthalpies from bond strengths (isolated molecules, 298.15 K, bond dissociation enthalpies in kJ/mol, from a machine-learned potential, ±1.8 kJ/mol)

NCCC=C=O + Cl -> NCl + CCC=C=O; broken N-C in NCCC=C=O 362.8, Cl-H in Cl 431.1; formed N-Cl in NCl 256.4, C-H in CCC=C=O 425.7; ΔH 793.9 - 682.1 = 111.8 kJ/mol